Computed bonds broken and formed (gas phase, 298.15 K, bond dissociation enthalpies in kJ/mol, ±1.8 kJ/mol):

Fn1ccnn1 + water, O → On1ccnn1 + hydrogen fluoride, F: ΔH -77 kJ/mol
  broken: N-F in Fn1ccnn1 279, O-H in water, O 496
  formed: N-O in On1ccnn1 282, F-H in hydrogen fluoride, F 570